Conformers, computed (isolated molecules, atoms numbered as in the SMILES, hydrogens last, ±0.4 kJ/mol):

O=C(C[C@@H]1CO1)/N=C\c1ccccc1:

| conformer | shape | energy above the lowest (kJ/mol) |
| --- | --- | --- |
| 1 | O1-C2-C3-C4 -13°; C2-C3-C4-C5 -94°; O1-C2-N7-C8 100°; N7-C8-C9-C10 159° | 0.0 |
| 2 | O1-C2-C3-C4 -9°; C2-C3-C4-C5 -94°; O1-C2-N7-C8 99°; N7-C8-C9-C10 157° | 0.1 |
| 3 | O1-C2-C3-C4 5°; C2-C3-C4-C5 -96°; O1-C2-N7-C8 -99°; N7-C8-C9-C10 -156° | 1.6 |
| 4 | O1-C2-C3-C4 -2°; C2-C3-C4-C5 -99°; O1-C2-N7-C8 -99°; N7-C8-C9-C10 23° | 1.7 |

O=C(CCCO)/N=C/CCl:

| conformer | shape | energy above the lowest (kJ/mol) |
| --- | --- | --- |
| 1 | O1-C2-C3-C4 -36°; C2-C3-C4-C5 -73°; C3-C4-C5-O6 52°; C4-C5-O6-H17 54°; O1-C2-N7-C8 80° | 0.0 |
| 2 | O1-C2-C3-C4 -36°; C2-C3-C4-C5 -73°; C3-C4-C5-O6 51°; C4-C5-O6-H17 55°; O1-C2-N7-C8 71° | 1.2 |
| 3 | O1-C2-C3-C4 10°; C2-C3-C4-C5 69°; C3-C4-C5-O6 60°; C4-C5-O6-H17 -179°; O1-C2-N7-C8 -57° | 5.8 |
| 4 | O1-C2-C3-C4 52°; C2-C3-C4-C5 80°; C3-C4-C5-O6 -56°; C4-C5-O6-H17 171°; O1-C2-N7-C8 -62° | 5.8 |
| 5 | O1-C2-C3-C4 132°; C2-C3-C4-C5 -69°; C3-C4-C5-O6 65°; C4-C5-O6-H17 -165°; O1-C2-N7-C8 -55° | 6.7 |

O=C(CCCO)/N=C\CCl:

| conformer | shape | energy above the lowest (kJ/mol) |
| --- | --- | --- |
| 1 | O1-C2-C3-C4 -15°; C2-C3-C4-C5 -78°; C3-C4-C5-O6 53°; C4-C5-O6-H17 45°; O1-C2-N7-C8 85°; hydrogen bond O6-H···O1 2.21 Å | 0.0 |
| 2 | O1-C2-C3-C4 136°; C2-C3-C4-C5 -72°; C3-C4-C5-O6 60°; C4-C5-O6-H17 86°; O1-C2-N7-C8 -53° | 5.8 |
| 3 | O1-C2-C3-C4 -18°; C2-C3-C4-C5 -61°; C3-C4-C5-O6 -49°; C4-C5-O6-H17 -169°; O1-C2-N7-C8 82° | 7.3 |
| 4 | O1-C2-C3-C4 20°; C2-C3-C4-C5 59°; C3-C4-C5-O6 48°; C4-C5-O6-H17 71°; O1-C2-N7-C8 -84° | 7.6 |
| 5 | O1-C2-C3-C4 6°; C2-C3-C4-C5 72°; C3-C4-C5-O6 63°; C4-C5-O6-H17 -173°; O1-C2-N7-C8 71° | 11.3 |

O=C(CCCO)/N=C\F:

| conformer | shape | energy above the lowest (kJ/mol) |
| --- | --- | --- |
| 1 | O1-C2-C3-C4 -4°; C2-C3-C4-C5 -83°; C3-C4-C5-O6 51°; C4-C5-O6-H16 41°; O1-C2-N7-C8 89°; hydrogen bond O6-H···O1 2.17 Å | 0.0 |
| 2 | O1-C2-C3-C4 -8°; C2-C3-C4-C5 -73°; C3-C4-C5-O6 -62°; C4-C5-O6-H16 171°; O1-C2-N7-C8 88° | 0.6 |
| 3 | O1-C2-C3-C4 5°; C2-C3-C4-C5 72°; C3-C4-C5-O6 62°; C4-C5-O6-H16 -175°; O1-C2-N7-C8 92° | 1.0 |
| 4 | O1-C2-C3-C4 82°; C2-C3-C4-C5 -51°; C3-C4-C5-O6 -49°; C4-C5-O6-H16 81°; O1-C2-N7-C8 85°; hydrogen bond O6-H···O1 2.18 Å | 1.1 |

O=C(CCCl)/N=C\O:

| conformer | shape | energy above the lowest (kJ/mol) |
| --- | --- | --- |
| 1 | O1-C2-C3-C4 0°; C2-C3-C4-Cl5 180°; O1-C2-N6-C7 0°; N6-C7-O8-H14 0°; hydrogen bond O8-H···O1 1.65 Å | 0.0 |
| 2 | O1-C2-C3-C4 131°; C2-C3-C4-Cl5 -62°; O1-C2-N6-C7 -4°; N6-C7-O8-H14 1°; hydrogen bond O8-H···O1 1.64 Å | 0.3 |
| 3 | O1-C2-C3-C4 19°; C2-C3-C4-Cl5 71°; O1-C2-N6-C7 -3°; N6-C7-O8-H14 1°; hydrogen bond O8-H···O1 1.64 Å | 0.9 |
| 4 | O1-C2-C3-C4 126°; C2-C3-C4-Cl5 179°; O1-C2-N6-C7 0°; N6-C7-O8-H14 0°; hydrogen bond O8-H···O1 1.64 Å | 3.7 |

O=C(CCCl)/N=C\c1ccco1:

| conformer | shape | energy above the lowest (kJ/mol) |
| --- | --- | --- |
| 1 | O1-C2-C3-C4 -14°; C2-C3-C4-Cl5 -75°; O1-C2-N6-C7 83°; N6-C7-C8-C9 -9° | 0.0 |
| 2 | O1-C2-C3-C4 -10°; C2-C3-C4-Cl5 -179°; O1-C2-N6-C7 92°; N6-C7-C8-C9 -178° | 1.7 |
| 3 | O1-C2-C3-C4 -3°; C2-C3-C4-Cl5 -180°; O1-C2-N6-C7 88°; N6-C7-C8-C9 -14° | 2.4 |
| 4 | O1-C2-C3-C4 -148°; C2-C3-C4-Cl5 63°; O1-C2-N6-C7 65°; N6-C7-C8-C9 -13° | 4.2 |